Computed effects of one substituent (gas phase, 298.15 K, ±0.5 kcal/mol)

Addition of hydrogen cyanide to the carbonyl group with C#N

substituent,molecule,product,reaction enthalpy (kcal/mol)
aminomethyl,CSCC(=O)CCN,CSCC(O)(C#N)CCN,-13.7
methoxycarbonyl,COC(=O)CC(=O)CSC,COC(=O)CC(O)(C#N)CSC,-13.1
methoxy,COCC(=O)CSC,COCC(O)(C#N)CSC,-12.9
carbamoyl,CSCC(=O)CC(N)=O,CSCC(O)(C#N)CC(N)=O,-12.9
chloro,CSCC(=O)CCl,CSCC(O)(C#N)CCl,-12.6
acetamido,CSCC(=O)CNC(C)=O,CSCC(O)(C#N)CNC(C)=O,-12.6
ethynyl,C#CCC(=O)CSC,C#CCC(O)(C#N)CSC,-12.5
vinyl,C=CCC(=O)CSC,C=CCC(O)(C#N)CSC,-12.5
cyclopropyl,CSCC(=O)CC1CC1,CSCC(O)(C#N)CC1CC1,-12.4
2-thienyl,CSCC(=O)Cc1cccs1,CSCC(O)(C#N)Cc1cccs1,-12.3
nitro,CSCC(=O)C[N+](=O)[O-],CSCC(O)(C#N)C[N+](=O)[O-],-12.3
amino,CSCC(=O)CN,CSCC(O)(C#N)CN,-12.1
mercapto,CSCC(=O)CS,CSCC(O)(C#N)CS,-12.1
methyl,CCC(=O)CSC,CCC(O)(C#N)CSC,-12.1
H,CSCC(C)=O,CSCC(C)(O)C#N,-12.0
phenyl,CSCC(=O)Cc1ccccc1,CSCC(O)(C#N)Cc1ccccc1,-12.0
4-aminophenyl,CSCC(=O)Cc1ccc(N)cc1,CSCC(O)(C#N)Cc1ccc(N)cc1,-11.9
acetoxy,CSCC(=O)COC(C)=O,CSCC(O)(C#N)COC(C)=O,-11.9
bromo,CSCC(=O)CBr,CSCC(O)(C#N)CBr,-11.9
ethyl,CCCC(=O)CSC,CCCC(O)(C#N)CSC,-11.8
cyano,CSCC(=O)CC#N,CSCC(O)(C#N)CC#N,-11.6
fluoro,CSCC(=O)CF,CSCC(O)(C#N)CF,-11.4
dimethylamino,CSCC(=O)CN(C)C,CSCC(O)(C#N)CN(C)C,-11.1
carboxy,CSCC(=O)CC(=O)O,CSCC(O)(C#N)CC(=O)O,-11.1
methylthio,CSCC(=O)CSC,CSCC(O)(C#N)CSC,-10.9
trifluoromethyl,CSCC(=O)CC(F)(F)F,CSCC(O)(C#N)CC(F)(F)F,-10.7
2-hydroxyethyl,CSCC(=O)CCCO,CSCC(O)(C#N)CCCO,-10.6
hydroxymethyl,CSCC(=O)CCO,CSCC(O)(C#N)CCO,-10.5
isopropyl,CSCC(=O)CC(C)C,CSCC(O)(C#N)CC(C)C,-10.4
hydroxy,CSCC(=O)CO,CSCC(O)(C#N)CO,-10.2
tert-butyl,CSCC(=O)CC(C)(C)C,CSCC(O)(C#N)CC(C)(C)C,-9.5
benzyl,CSCC(=O)CCc1ccccc1,CSCC(O)(C#N)CCc1ccccc1,-9.2
methylsulfonyl,CSCC(=O)CS(C)(=O)=O,CSCC(O)(C#N)CS(C)(=O)=O,-8.1

Bond dissociation enthalpy

substituent,molecule,product,bond dissociation enthalpy (kcal/mol)
vinyl,C=CCC(C)(C)SC,[CH2]C=C + CS[C](C)C,67.7
phenyl,CSC(C)(C)Cc1ccccc1,CS[C](C)C + [CH2]c1ccccc1,70.3
ethynyl,C#CCC(C)(C)SC,C#C[CH2] + CS[C](C)C,71.7
dimethylamino,CSC(C)(C)CN(C)C,CS[C](C)C + [CH2]N(C)C,72.2
methylthio,CSCC(C)(C)SC,[CH2]SC + CS[C](C)C,74.2
formyl,CSC(C)(C)CC=O,CS[C](C)C + [CH2]C=O,74.9
acetyl,CSC(C)(C)CC(C)=O,CS[C](C)C + [CH2]C(C)=O,75.5
amino,CSC(C)(C)CN,CS[C](C)C + [CH2]N,76.2
cyano,CSC(C)(C)CC#N,CS[C](C)C + [CH2]C#N,76.3
tert-butyl,CSC(C)(C)CC(C)(C)C,CS[C](C)C + [CH2]C(C)(C)C,76.6
mercapto,CSC(C)(C)CS,CS[C](C)C + [CH2]S,76.9
carboxy,CSC(C)(C)CC(=O)O,CS[C](C)C + [CH2]C(=O)O,77.9
acetamido,CSC(C)(C)CNC(C)=O,CS[C](C)C + [CH2]NC(C)=O,78.1
methoxycarbonyl,COC(=O)CC(C)(C)SC,[CH2]C(=O)OC + CS[C](C)C,78.5
cyclopropyl,CSC(C)(C)CC1CC1,CS[C](C)C + [CH2]C1CC1,79.3
carbamoyl,CSC(C)(C)CC(N)=O,CS[C](C)C + [CH2]C(N)=O,79.6
methoxy,COCC(C)(C)SC,[CH2]OC + CS[C](C)C,79.6
isopropyl,CSC(C)(C)CC(C)C,CS[C](C)C + [CH2]C(C)C,79.8
methyl,CCC(C)(C)SC,[CH2]C + CS[C](C)C,81.2
ethyl,CCCC(C)(C)SC,[CH2]CC + CS[C](C)C,81.6
hydroxy,CSC(C)(C)CO,CS[C](C)C + [CH2]O,81.7
chloro,CSC(C)(C)CCl,CS[C](C)C + [CH2]Cl,81.8
aminomethyl,CSC(C)(C)CCN,CS[C](C)C + [CH2]CN,81.9
hydroxymethyl,CSC(C)(C)CCO,CS[C](C)C + [CH2]CO,81.9
benzyl,CSC(C)(C)CCc1ccccc1,CS[C](C)C + [CH2]Cc1ccccc1,82.7
H,CSC(C)(C)C,CS[C](C)C + [CH3],82.7
nitro,CSC(C)(C)C[N+](=O)[O-],CS[C](C)C + [CH2][N+](=O)[O-],82.7
trifluoromethyl,CSC(C)(C)CC(F)(F)F,CS[C](C)C + [CH2]C(F)(F)F,82.8
bromo,CSC(C)(C)CBr,CS[C](C)C + [CH2]Br,83.1
acetoxy,CSC(C)(C)COC(C)=O,CS[C](C)C + [CH2]OC(C)=O,83.3
methylsulfonyl,CSC(C)(C)CS(C)(=O)=O,CS[C](C)C + [CH2]S(C)(=O)=O,83.7
fluoro,CSC(C)(C)CF,CS[C](C)C + [CH2]F,84.9

substituent,molecule,product,bond dissociation enthalpy (kcal/mol)
dimethylamino,CC(O)C(=O)OCN(C)C,C[CH]O + CN(C)CO[C]=O,88.8
methoxy,COCOC(=O)C(C)O,COCO[C]=O + C[CH]O,89.1
aminomethyl,CC(O)C(=O)OCCN,C[CH]O + NCCO[C]=O,89.9
fluoro,CC(O)C(=O)OCF,C[CH]O + O=[C]OCF,89.9
methylthio,CSCOC(=O)C(C)O,CSCO[C]=O + C[CH]O,90.0
methyl,CCOC(=O)C(C)O,CCO[C]=O + C[CH]O,90.1
cyclopropyl,CC(O)C(=O)OCC1CC1,C[CH]O + O=[C]OCC1CC1,90.1
hydroxymethyl,CC(O)C(=O)OCCO,C[CH]O + O=[C]OCCO,90.1
ethyl,CCCOC(=O)C(C)O,CCCO[C]=O + C[CH]O,90.1
phenyl,CC(O)C(=O)OCc1ccccc1,C[CH]O + O=[C]OCc1ccccc1,90.2
tert-butyl,CC(O)C(=O)OCC(C)(C)C,C[CH]O + CC(C)(C)CO[C]=O,90.2
isopropyl,CC(C)COC(=O)C(C)O,CC(C)CO[C]=O + C[CH]O,90.2
vinyl,C=CCOC(=O)C(C)O,C=CCO[C]=O + C[CH]O,90.2
H,COC(=O)C(C)O,CO[C]=O + C[CH]O,90.3
carbamoyl,CC(O)C(=O)OCC(N)=O,C[CH]O + NC(=O)CO[C]=O,90.4
amino,CC(O)C(=O)OCN,C[CH]O + NCO[C]=O,90.4
acetoxy,CC(=O)OCOC(=O)C(C)O,CC(=O)OCO[C]=O + C[CH]O,90.4
ethynyl,C#CCOC(=O)C(C)O,C#CCO[C]=O + C[CH]O,90.5
benzyl,CC(O)C(=O)OCCc1ccccc1,C[CH]O + O=[C]OCCc1ccccc1,90.5
chloro,CC(O)C(=O)OCCl,C[CH]O + O=[C]OCCl,90.7
acetamido,CC(=O)NCOC(=O)C(C)O,CC(=O)NCO[C]=O + C[CH]O,90.8
mercapto,CC(O)C(=O)OCS,C[CH]O + O=[C]OCS,90.8
hydroxy,CC(O)C(=O)OCO,C[CH]O + O=[C]OCO,90.9
bromo,CC(O)C(=O)OCBr,C[CH]O + O=[C]OCBr,91.0
methylsulfonyl,CC(O)C(=O)OCS(C)(=O)=O,C[CH]O + CS(=O)(=O)CO[C]=O,91.1
trifluoromethyl,CC(O)C(=O)OCC(F)(F)F,C[CH]O + O=[C]OCC(F)(F)F,91.2
cyano,CC(O)C(=O)OCC#N,C[CH]O + N#CCO[C]=O,91.5
methoxycarbonyl,COC(=O)COC(=O)C(C)O,COC(=O)CO[C]=O + C[CH]O,91.9
acetyl,CC(=O)COC(=O)C(C)O,CC(=O)CO[C]=O + C[CH]O,91.9
formyl,CC(O)C(=O)OCC=O,C[CH]O + O=[C]OCC=O,92.0
carboxy,CC(O)C(=O)OCC(=O)O,C[CH]O + O=[C]OCC(=O)O,92.0
nitro,CC(O)C(=O)OC[N+](=O)[O-],C[CH]O + O=[C]OC[N+](=O)[O-],93.2